Calculated electron affinities of radicals (isolated molecules, 298.15 K, from a machine-learned potential, ±2 kJ/mol)

radical: anion, electron affinity (kJ/mol)
CC(=O)C=COP([O])(=O)O: CC(=O)C=COP(=O)([O-])O, 480